Electron affinities of radicals, calculated (gas phase, 298.15 K, from a machine-learned potential, ±2 kJ/mol):

| radical | anion | electron affinity (kJ/mol) |
| --- | --- | --- |
| C=CC[N]C(=O)c1cccc(S)c1 | C=CC[N-]C(=O)c1cccc(S)c1 | 304.1 |
| C=CCNC(=O)c1cccc([S])c1 | C=CCNC(=O)c1cccc([S-])c1 | 256.0 |
| NCCOC(=O)[N]CC(N)=O | NCCOC(=O)[N-]CC(N)=O | 312.4 |
| NCCOC(=O)N[CH]C(N)=O | NCCOC(=O)N[CH-]C(N)=O | 158.4 |
| [NH]C(=O)CNC(=O)OCCN | [NH-]C(=O)CNC(=O)OCCN | 306.0 |
| [NH]Cc1cncc(CO)c1 | [NH-]Cc1cncc(CO)c1 | 127.6 |
| NCc1cncc(C[O])c1 | NCc1cncc(C[O-])c1 | 236.2 |